Bond lengths and angles (calculated, isolated molecules, atoms numbered as in the SMILES, hydrogens last):

CP(C)[C@@H]1[C@@H](/N=C/c2nonc2Cl)C[C@@H](O)C[C@H]1P(C)C

| bond | length (Å) |
| --- | --- |
| C1-P2 | 1.835 |
| P2-C3 | 1.838 |
| P2-C4 | 1.865 |
| C4-C5 | 1.548 |
| C5-N6 | 1.452 |
| N6=C7 | 1.269 |
| C7-C8 | 1.460 |
| C8:N9 | 1.306 |
| N9:O10 | 1.362 |
| O10:N11 | 1.370 |
| N11:C12 | 1.301 |
| C12-Cl13 | 1.690 |
| C5-C14 | 1.523 |
| C14-C15 | 1.531 |
| C15-O16 | 1.422 |
| C15-C17 | 1.532 |
| C17-C18 | 1.531 |
| C18-P19 | 1.864 |
| P19-C20 | 1.835 |
| P19-C21 | 1.835 |
| C18-C4 | 1.548 |
| C12:C8 | 1.428 |

| angle | value (degrees) |
| --- | --- |
| C1-P2-C3 | 99.0 |
| C1-P2-C4 | 101.2 |
| C3-P2-C4 | 102.7 |
| P2-C4-C5 | 108.1 |
| P2-C4-C18 | 116.6 |
| C5-C4-C18 | 112.5 |
| C4-C5-N6 | 107.7 |
| C4-C5-C14 | 111.1 |
| N6-C5-C14 | 108.3 |
| C5-N6-C7 | 117.4 |
| N6-C7-C8 | 120.7 |
| C7-C8-N9 | 120.4 |
| C7-C8-C12 | 131.9 |
| N9-C8-C12 | 107.6 |

CP(C)[C@@H]1[C@@H](/N=C\c2nonc2Cl)C[C@H](O)C[C@@H]1P(C)C

| bond | length (Å) |
| --- | --- |
| C1-P2 | 1.843 |
| P2-C3 | 1.839 |
| P2-C4 | 1.879 |
| C4-C5 | 1.539 |
| C5-N6 | 1.461 |
| N6=C7 | 1.272 |
| C7-C8 | 1.474 |
| C8:N9 | 1.309 |
| N9:O10 | 1.366 |
| O10:N11 | 1.369 |
| N11:C12 | 1.298 |
| C12-Cl13 | 1.694 |
| C5-C14 | 1.531 |
| C14-C15 | 1.521 |
| C15-O16 | 1.421 |
| C15-C17 | 1.521 |
| C17-C18 | 1.532 |
| C18-P19 | 1.855 |
| P19-C20 | 1.840 |
| P19-C21 | 1.838 |
| C18-C4 | 1.543 |
| C12:C8 | 1.429 |

| angle | value (degrees) |
| --- | --- |
| C1-P2-C3 | 96.6 |
| C1-P2-C4 | 100.7 |
| C3-P2-C4 | 100.5 |
| P2-C4-C5 | 111.0 |
| P2-C4-C18 | 112.9 |
| C5-C4-C18 | 109.2 |
| C4-C5-N6 | 108.1 |
| C4-C5-C14 | 111.3 |
| N6-C5-C14 | 109.2 |
| C5-N6-C7 | 120.7 |
| N6-C7-C8 | 129.9 |
| C7-C8-N9 | 127.4 |
| C7-C8-C12 | 125.5 |
| N9-C8-C12 | 107.1 |

CP(C)[C@@H]1C[C@@H](O)CCN1

| bond | length (Å) |
| --- | --- |
| C1-P2 | 1.837 |
| P2-C3 | 1.840 |
| P2-C4 | 1.853 |
| C4-C5 | 1.526 |
| C5-C6 | 1.520 |
| C6-O7 | 1.427 |
| C6-C8 | 1.523 |
| C8-C9 | 1.519 |
| C9-N10 | 1.463 |
| N10-C4 | 1.462 |

| angle | value (degrees) |
| --- | --- |
| C1-P2-C3 | 99.1 |
| C1-P2-C4 | 101.4 |
| C3-P2-C4 | 100.0 |
| P2-C4-C5 | 109.6 |
| P2-C4-N10 | 114.4 |
| C5-C4-N10 | 108.7 |
| C4-C5-C6 | 111.6 |
| C5-C6-O7 | 106.5 |
| C5-C6-C8 | 110.6 |
| O7-C6-C8 | 111.4 |
| C6-C8-C9 | 110.9 |
| C8-C9-N10 | 109.2 |
| C9-N10-C4 | 111.4 |

CP(C)[C@@H]1C[C@H](O)CCN1

| bond | length (Å) |
| --- | --- |
| C1-P2 | 1.834 |
| P2-C3 | 1.838 |
| P2-C4 | 1.853 |
| C4-C5 | 1.532 |
| C5-C6 | 1.522 |
| C6-O7 | 1.422 |
| C6-C8 | 1.513 |
| C8-C9 | 1.526 |
| C9-N10 | 1.460 |
| N10-C4 | 1.462 |

| angle | value (degrees) |
| --- | --- |
| C1-P2-C3 | 99.2 |
| C1-P2-C4 | 98.8 |
| C3-P2-C4 | 99.8 |
| P2-C4-C5 | 112.4 |
| P2-C4-N10 | 107.2 |
| C5-C4-N10 | 112.9 |
| C4-C5-C6 | 110.5 |
| C5-C6-O7 | 112.0 |
| C5-C6-C8 | 110.6 |
| O7-C6-C8 | 107.3 |
| C6-C8-C9 | 110.2 |
| C8-C9-N10 | 113.5 |
| C9-N10-C4 | 112.2 |

CP(C)[C@@H]1C[C@@H](OC(=O)c2c[nH]c(C(C)(C)C)c2)[C@@H]2CC[C@@H]21

| bond | length (Å) |
| --- | --- |
| C1-P2 | 1.838 |
| P2-C3 | 1.838 |
| P2-C4 | 1.844 |
| C4-C5 | 1.535 |
| C5-C6 | 1.523 |
| C6-O7 | 1.443 |
| O7-C8 | 1.348 |
| C8=O9 | 1.210 |
| C8-C10 | 1.461 |
| C10:C11 | 1.375 |
| C11:N12 | 1.361 |
| N12:C13 | 1.380 |
| C13-C14 | 1.503 |
| C14-C15 | 1.533 |
| C14-C16 | 1.532 |
| C14-C17 | 1.525 |
| C13:C18 | 1.372 |
| C6-C19 | 1.521 |
| C19-C20 | 1.546 |
| C20-C21 | 1.547 |
| C21-C22 | 1.553 |
| C22-C4 | 1.534 |
| C18:C10 | 1.427 |
| C22-C19 | 1.564 |

| angle | value (degrees) |
| --- | --- |
| C1-P2-C3 | 98.9 |
| C1-P2-C4 | 98.9 |
| C3-P2-C4 | 98.8 |
| P2-C4-C5 | 113.7 |
| P2-C4-C22 | 114.6 |
| C5-C4-C22 | 103.3 |
| C4-C5-C6 | 103.8 |
| C5-C6-O7 | 105.9 |
| C5-C6-C19 | 104.7 |
| O7-C6-C19 | 110.4 |
| C6-O7-C8 | 115.5 |
| O7-C8-O9 | 123.5 |
| O7-C8-C10 | 111.5 |
| O9-C8-C10 | 125.0 |

CP(C)[C@@H]1C[C@@H](OC(=O)c2c[nH]c(C(C)(C)C)c2)[C@@H]2CC[C@H]21

| bond | length (Å) |
| --- | --- |
| C1-P2 | 1.838 |
| P2-C3 | 1.838 |
| P2-C4 | 1.838 |
| C4-C5 | 1.570 |
| C5-C6 | 1.572 |
| C6-O7 | 1.435 |
| O7-C8 | 1.348 |
| C8=O9 | 1.210 |
| C8-C10 | 1.461 |
| C10:C11 | 1.375 |
| C11:N12 | 1.361 |
| N12:C13 | 1.380 |
| C13-C14 | 1.503 |
| C14-C15 | 1.525 |
| C14-C16 | 1.532 |
| C14-C17 | 1.532 |
| C13:C18 | 1.372 |
| C6-C19 | 1.503 |
| C19-C20 | 1.548 |
| C20-C21 | 1.566 |
| C21-C22 | 1.551 |
| C22-C4 | 1.521 |
| C18:C10 | 1.427 |
| C22-C19 | 1.510 |

| angle | value (degrees) |
| --- | --- |
| C1-P2-C3 | 99.2 |
| C1-P2-C4 | 98.6 |
| C3-P2-C4 | 99.4 |
| P2-C4-C5 | 112.6 |
| P2-C4-C22 | 115.3 |
| C5-C4-C22 | 98.9 |
| C4-C5-C6 | 108.3 |
| C5-C6-O7 | 112.5 |
| C5-C6-C19 | 101.2 |
| O7-C6-C19 | 110.7 |
| C6-O7-C8 | 115.1 |
| O7-C8-O9 | 123.2 |
| O7-C8-C10 | 111.7 |
| O9-C8-C10 | 125.1 |